Geometry (calculated, gas phase, Å, at the energy minimum)

NCc1ccc2cnc3onnc3c2n1, C9H7N5O:

22
NCc1ccc2cnc3onnc3c2n1 C9H7N5O
C 0.354 0.330 -0.532
O 2.264 1.988 -2.995
H -2.570 -1.207 -1.347
C -0.555 -0.618 1.331
C -0.705 -0.107 -1.360
H -1.393 -0.521 3.279
H -0.533 -1.998 2.941
C 1.219 1.284 -2.572
H -2.432 -1.672 1.097
N 0.227 0.884 -3.382
C -1.664 -1.105 0.589
N 2.524 1.661 -0.821
N 0.425 0.077 0.795
H 1.510 -0.739 3.083
H -1.534 -0.151 -3.357
N 0.665 -0.406 3.529
C -1.740 -0.851 -0.751
C -0.485 -0.913 2.816
H 0.702 0.601 3.434
C -0.705 0.201 -2.753
C 1.348 1.062 -1.219
N 3.077 2.200 -1.804

Rotational constants (GHz): 1.182, 0.459, 0.332

NCc1ccc2coc(C(=O)Cc3cc(Cl)ns3)c2c1, C14H11ClN2O2S:

31
NCc1ccc2coc(C(=O)Cc3cc(Cl)ns3)c2c1 C14H11ClN2O2S
H -2.480 -1.435 2.964
C 1.650 -2.032 -4.384
H 2.304 0.959 5.269
H 2.380 -0.059 4.002
C -0.933 0.361 -0.787
N 1.747 0.496 4.563
H -1.753 0.536 -3.352
H -3.251 -1.694 -0.025
H 0.932 1.697 1.001
O -1.971 -0.478 -1.085
H 1.744 2.125 3.151
C -0.253 1.035 -1.872
O 0.654 1.820 -1.658
H -0.839 -0.264 4.388
C 1.068 1.482 3.724
C -1.752 -0.761 2.537
S -0.684 -2.092 -3.837
Cl 3.215 -2.562 -4.856
C 0.199 1.027 1.427
C -0.676 0.685 -3.294
H -0.393 1.523 -3.926
C 1.370 -0.680 -4.068
H 2.092 0.121 -4.084
C 0.128 0.796 2.771
C -0.851 -0.106 3.319
N 0.670 -2.897 -4.312
C -0.728 0.361 0.580
C 0.048 -0.552 -3.734
H 0.489 2.130 4.386
C -1.703 -0.534 1.131
C -2.427 -1.010 0.063

Rotational constants (GHz): 0.500, 0.137, 0.126

NCc1ccc2nn[nH]c2c1SC1(C=O)CCCCC1, C14H18N4OS:

38
NCc1ccc2nn[nH]c2c1SC1(C=O)CCCCC1 C14H18N4OS
C -0.359 1.219 2.108
C -2.637 -1.858 -2.301
S 0.433 -1.177 1.075
H 4.267 0.635 1.980
C -1.432 -2.786 -2.202
H 3.024 1.122 -0.620
H 0.909 4.368 2.373
C -2.221 -0.408 -2.078
N -1.557 0.825 2.600
H -1.550 -0.090 -2.878
H -1.976 -0.087 2.590
N -1.442 2.906 3.129
C 0.660 0.545 1.411
H -1.415 -2.946 -0.050
C -0.291 2.566 2.455
H -2.222 -0.459 0.074
C 1.854 2.669 1.453
C 2.985 0.710 0.389
H 2.759 3.198 1.195
C -0.737 -2.637 -0.850
H -0.726 -2.548 -3.005
H -3.090 0.249 -2.112
H 2.853 -0.370 0.293
H -3.374 -2.146 -1.546
H 1.586 -1.596 -1.610
C 0.839 3.321 2.115
C 0.815 -0.808 -1.514
H -1.729 -3.825 -2.342
O 0.939 0.259 -2.063
C -0.334 -1.182 -0.604
C 1.790 1.295 1.099
N 4.218 1.092 1.079
H -3.118 -1.968 -3.273
H -1.181 0.793 -0.607
H 0.144 -3.279 -0.791
H 5.020 0.780 0.547
C -1.518 -0.236 -0.731
N -2.187 1.855 3.213

Rotational constants (GHz): 0.460, 0.263, 0.199

NCc1cccc(C#Cc2ccc3c(c2)OCC3)c1, C17H15NO:

34
NCc1cccc(C#Cc2ccc3c(c2)OCC3)c1 C17H15NO
C 3.975 -0.624 -4.981
H -3.108 -1.322 5.610
H -4.650 -0.829 5.760
C 2.144 0.144 -2.002
C -0.623 0.678 2.018
C -2.358 0.430 3.699
H 4.642 -0.035 -5.602
H 2.814 0.525 -1.246
C -0.347 1.671 4.198
C 0.408 -0.860 -3.987
C -1.868 0.182 2.422
H 1.103 1.807 2.614
C -3.716 -0.089 4.100
H 0.245 2.249 4.894
H 2.402 -1.695 -6.059
N -3.723 -0.527 5.494
C 0.790 -0.089 -1.717
H -1.964 1.358 5.586
H -4.446 0.718 4.009
C -0.067 -0.592 -2.705
C -1.587 1.179 4.589
C 2.584 -0.140 -3.279
C 1.743 -0.631 -4.271
C 2.550 -0.752 -5.536
C -0.132 0.412 0.704
H 4.414 -1.606 -4.802
C 0.287 0.182 -0.409
C 0.139 1.427 2.921
H -0.264 -1.238 -4.746
H -2.449 -0.406 1.724
H -1.104 -0.766 -2.459
H -4.012 -0.867 3.389
O 3.864 0.047 -3.706
H 2.312 0.061 -6.224

Rotational constants (GHz): 1.365, 0.112, 0.105

NCc1cccc(C(=O)Nc2cccc3nnccc23)n1, C15H13N5O:

34
NCc1cccc(C(=O)Nc2cccc3nnccc23)n1 C15H13N5O
H -1.200 -5.198 -0.039
C -1.090 -0.629 1.718
C 1.016 1.991 0.074
H -2.927 -3.943 1.688
N 2.875 3.090 -2.960
C -1.746 -1.000 2.883
N 0.238 0.906 0.475
C -2.415 -2.994 1.737
C -0.343 0.678 1.683
H 3.231 4.935 -1.229
H -2.454 -2.908 -1.337
H 1.770 0.316 -4.196
H -2.948 -2.545 3.768
C 1.536 1.964 -1.258
H -0.723 -3.122 -1.148
O -0.295 1.413 2.653
C 2.616 4.132 -0.850
H 0.905 3.083 1.891
H 2.300 4.956 1.083
C -2.422 -2.213 2.884
H -2.156 -5.186 -1.351
H -1.710 -0.346 3.740
N -1.988 -4.729 -0.466
C 1.299 3.064 0.888
C -1.724 -2.539 0.615
H 0.726 0.063 -1.979
C 1.897 1.068 -3.432
C -1.689 -3.319 -0.675
C 1.322 0.939 -2.194
H 0.070 0.154 -0.178
C 2.338 3.040 -1.706
C 2.100 4.130 0.415
N 2.661 2.125 -3.805
N -1.070 -1.375 0.609

Rotational constants (GHz): 0.566, 0.170, 0.131

NCc1cccc(C(=O)Nc2nc3ccccc3o2)c1, C15H13N3O2:

33
NCc1cccc(C(=O)Nc2nc3ccccc3o2)c1 C15H13N3O2
C 2.474 -2.237 -1.769
C 3.997 -0.839 -3.083
N -2.833 -0.664 3.538
C 3.175 -3.394 -2.091
H -3.674 4.113 0.484
C -2.660 1.472 2.361
C 4.692 -2.003 -3.399
O 0.211 1.946 -1.435
H -3.906 1.130 4.052
H -0.392 -0.691 0.190
H -4.195 2.947 2.599
H 4.292 0.132 -3.451
C -3.391 2.588 1.968
H 2.862 -4.358 -1.717
H -2.916 -1.110 4.441
C 4.288 -3.252 -2.912
H 5.563 -1.941 -4.035
C -1.638 1.010 1.533
C 1.155 -0.757 -1.064
C -1.348 1.658 0.335
C 2.900 -1.010 -2.265
C -3.099 3.247 0.776
H -1.826 3.283 -0.966
H -2.185 1.099 4.403
H -3.590 -1.014 2.964
C -0.258 1.220 -0.590
C -2.936 0.786 3.675
N 0.159 -0.090 -0.399
C -2.076 2.788 -0.039
O 2.036 -0.045 -1.798
H 4.859 -4.129 -3.184
H -1.074 0.150 1.870
N 1.332 -2.035 -0.992

Rotational constants (GHz): 0.909, 0.142, 0.125